Conformers (computed, isolated molecules, atoms numbered as in the SMILES, hydrogens last, machine-learned potential, ±0.004 eV):

**CO[C@H]1S[C@H](C(C)C)[C@H](Sc2sc(N)cc2F)c2ccncc21**

conformer	shape	energy above the lowest (eV)
1	C1-O2-C3-S4 70°; S4-C5-C6-C7 63°; C5-C9-S10-C11 -80°; C9-S10-C11-S12 -82°; S12-C13-N14-H37 -160°	0.000
2	C1-O2-C3-S4 68°; S4-C5-C6-C7 61°; C5-C9-S10-C11 174°; C9-S10-C11-S12 99°; S12-C13-N14-H37 27°	0.091
3	C1-O2-C3-S4 69°; S4-C5-C6-C7 85°; C5-C9-S10-C11 -84°; C9-S10-C11-S12 -83°; S12-C13-N14-H37 31°	0.092
4	C1-O2-C3-S4 -65°; S4-C5-C6-C7 -175°; C5-C9-S10-C11 173°; C9-S10-C11-S12 -80°; S12-C13-N14-H37 -161°	0.173

**CO[C@H]1S[C@H](C(C)C)[C@@H](Sc2sc(N)cc2F)c2ccncc21**

conformer	shape	energy above the lowest (eV)
1	C1-O2-C3-S4 67°; S4-C5-C6-C7 -176°; C5-C9-S10-C11 71°; C9-S10-C11-S12 86°; S12-C13-N14-H37 156°	0.000
2	C1-O2-C3-S4 67°; S4-C5-C6-C7 -66°; C5-C9-S10-C11 68°; C9-S10-C11-S12 -94°; S12-C13-N14-H37 -162°	0.024
3	C1-O2-C3-S4 68°; S4-C5-C6-C7 72°; C5-C9-S10-C11 -167°; C9-S10-C11-S12 -105°; S12-C13-N14-H37 36°	0.056
4	C1-O2-C3-S4 68°; S4-C5-C6-C7 -67°; C5-C9-S10-C11 -173°; C9-S10-C11-S12 -102°; S12-C13-N14-H37 -25°	0.085
5	C1-O2-C3-S4 -73°; S4-C5-C6-C7 64°; C5-C9-S10-C11 -173°; C9-S10-C11-S12 80°; S12-C13-N14-H37 -35°	0.098